Acidities of CC(=C(S)CCO)C1CO1, computed (gas phase, 298.15 K, machine-learned potential, ±2 kJ/mol):

ion formed	atom	deprotonation enthalpy (kJ/mol)
CC(=C([S-])CCO)C1CO1	S	1390